## Bond dissociation enthalpies of c1cc2c([nH]1)CNCN2, calculated (isolated molecules, 298.15 K, ±2 kJ/mol)

bond,radicals formed,bond dissociation enthalpy (kJ/mol)
N-H,C1=CC2=C(CNCN2)[N]1 + [H] (hydrogen atom),338
C-H,[CH]1NCNc2cc[nH]c21 + [H] (hydrogen atom),339
N-H,c1cc2c([nH]1)CNC[N]2 + [H] (hydrogen atom),341
C-H,[CH]1NCc2[nH]ccc2N1 + [H] (hydrogen atom),382
N-H,c1cc2c([nH]1)C[N]CN2 + [H] (hydrogen atom),411
C-H,[c]1cc2c([nH]1)CNCN2 + [H] (hydrogen atom),500
C-H,[c]1c[nH]c2c1NCNC2 + [H] (hydrogen atom),500